## Bond strengths (computed, gas phase, 298.15 K, ±0.02 eV)

### CSC(=O)C=CC(O)CO

| bond | radicals formed | bond dissociation enthalpy (eV) |
| --- | --- | --- |
| C-S | [CH3] (methyl radical) + O=C([S])C=CC(O)CO | 3.384 |
| C-S | C[S] + O=[C]C=CC(O)CO | 3.271 |
| C-C | CS[C]=O + [CH]=CC(O)CO | 4.155 |
| C-C | [CH]=CC(=O)SC + O[CH]CO | 4.288 |
| C-O | CSC(=O)C=C[CH]CO + [OH] (hydroxyl radical) | 3.522 |
| C-C | CSC(=O)C=C[CH]O + [CH2]O | 2.570 |
| C-O | [CH2]C(O)C=CC(=O)SC + [OH] (hydroxyl radical) | 4.202 |
| C-H | [CH2]SC(=O)C=CC(O)CO + [H] (hydrogen atom) | 4.133 |
| C-H | CSC(=O)[C]=CC(O)CO + [H] (hydrogen atom) | 4.769 |
| C-H | CSC(=O)C=[C]C(O)CO + [H] (hydrogen atom) | 4.653 |
| C-H | CSC(=O)C=C[C](O)CO + [H] (hydrogen atom) | 3.041 |
| O-H | CSC(=O)C=CC([O])CO + [H] (hydrogen atom) | 4.652 |
| C-H | CSC(=O)C=CC(O)[CH]O + [H] (hydrogen atom) | 4.171 |
| O-H | CSC(=O)C=CC(O)C[O] + [H] (hydrogen atom) | 4.600 |

### N#CC1CCCC(N)O1

| bond | radicals formed | bond dissociation enthalpy (eV) |
| --- | --- | --- |
| C-C | [C]#N + NC1CCC[CH]O1 | 4.989 |
| C-N | N#CC1CCC[CH]O1 + [NH2] (amino radical) | 3.992 |
| C-H | N#C[C]1CCCC(N)O1 + [H] (hydrogen atom) | 3.814 |
| C-H | N#CC1[CH]CCC(N)O1 + [H] (hydrogen atom) | 4.390 |
| C-H | N#CC1C[CH]CC(N)O1 + [H] (hydrogen atom) | 4.314 |
| C-H | N#CC1CC[CH]C(N)O1 + [H] (hydrogen atom) | 4.375 |
| C-H | N#CC1CCC[C](N)O1 + [H] (hydrogen atom) | 4.113 |
| N-H | N#CC1CCCC([NH])O1 + [H] (hydrogen atom) | 4.484 |

### CC(=O)Nc1c[nH]c2cc(OC(C)=O)ccc12

| bond | radicals formed | bond dissociation enthalpy (eV) |
| --- | --- | --- |
| C-C | [CH3] (methyl radical) + CC(=O)Oc1ccc2c(N[C]=O)c[nH]c2c1 | 3.863 |
| C-N | C[C]=O (acetyl radical) + CC(=O)Oc1ccc2c([NH])c[nH]c2c1 | 3.435 |
| C-N | CC([NH])=O + CC(=O)Oc1ccc2[c]c[nH]c2c1 | 5.040 |
| C-O | CC(=O)Nc1c[nH]c2c[c]ccc12 + CC([O])=O | 4.333 |
| C-O | CC(=O)Nc1c[nH]c2cc([O])ccc12 + C[C]=O (acetyl radical) | 3.086 |
| C-C | CC(=O)Nc1c[nH]c2cc(O[C]=O)ccc12 + [CH3] (methyl radical) | 4.021 |
| C-H | [CH2]C(=O)Nc1c[nH]c2cc(OC(C)=O)ccc12 + [H] (hydrogen atom) | 4.226 |
| N-H | CC(=O)[N]c1c[nH]c2cc(OC(C)=O)ccc12 + [H] (hydrogen atom) | 3.844 |
| C-H | CC(=O)Nc1[c][nH]c2cc(OC(C)=O)ccc12 + [H] (hydrogen atom) | 5.038 |
| N-H | CC(=O)NC1=C[N]c2cc(OC(C)=O)ccc21 + [H] (hydrogen atom) | 3.726 |
| C-H | CC(=O)Nc1c[nH]c2[c]c(OC(C)=O)ccc12 + [H] (hydrogen atom) | 4.945 |
| C-H | [CH2]C(=O)Oc1ccc2c(NC(C)=O)c[nH]c2c1 + [H] (hydrogen atom) | 4.273 |
| C-H | CC(=O)Nc1c[nH]c2cc(OC(C)=O)[c]cc12 + [H] (hydrogen atom) | 4.970 |
| C-H | CC(=O)Nc1c[nH]c2cc(OC(C)=O)c[c]c12 + [H] (hydrogen atom) | 4.889 |

### Nc1ccc(CCCO)cc1

| bond | radicals formed | bond dissociation enthalpy (eV) |
| --- | --- | --- |
| C-N | [NH2] (amino radical) + OCCCc1cc[c]cc1 | 4.498 |
| C-C | Nc1cc[c]cc1 + [CH2]CCO | 4.510 |
| C-C | [CH2]c1ccc(N)cc1 + [CH2]CO | 3.339 |
| C-C | [CH2]Cc1ccc(N)cc1 + [CH2]O | 3.789 |
| C-O | [CH2]CCc1ccc(N)cc1 + [OH] (hydroxyl radical) | 4.111 |
| N-H | [NH]c1ccc(CCCO)cc1 + [H] (hydrogen atom) | 3.892 |
| C-H | Nc1[c]cc(CCCO)cc1 + [H] (hydrogen atom) | 4.895 |
| C-H | Nc1c[c]c(CCCO)cc1 + [H] (hydrogen atom) | 4.863 |
| C-H | Nc1ccc([CH]CCO)cc1 + [H] (hydrogen atom) | 3.745 |
| C-H | Nc1ccc(C[CH]CO)cc1 + [H] (hydrogen atom) | 4.316 |
| C-H | Nc1ccc(CC[CH]O)cc1 + [H] (hydrogen atom) | 4.088 |
| O-H | Nc1ccc(CCC[O])cc1 + [H] (hydrogen atom) | 4.539 |